# Calculated electron affinities of radicals (isolated molecules, 298.15 K, ±0.5 kcal/mol)

radical: anion, electron affinity (kcal/mol)
- [NH]c1ncc(C(=O)O)cn1: [NH-]c1ncc(C(=O)O)cn1, 73.2
- Nc1ncc(C([O])=O)cn1: Nc1ncc(C(=O)[O-])cn1, 88.1